**Vibrations, computed (isolated molecules, harmonic)**

OC[C@]1(/C=C/c2ncco2)C[C@H]2CCO[C@H](OC(F)(F)F)[C@H]2C1, C15H18F3NO4:

Harmonic vibrations (cm^-1): 9, 14, 28, 35, 59, 71, 89, 104, 130, 151, 155, 173, 222, 230, 245, 276, 292, 308, 329, 354, 368, 412, 423, 446, 460, 492, 520, 538, 546, 616, 621, 630, 668, 684, 697, 738, 760, 767, 779, 808, 825, 855, 867, 878, 878, 883, 906, 930, 954, 972, 981, 994, 1010, 1018, 1027, 1046, 1064, 1080, 1095, 1105, 1110, 1112, 1135, 1154, 1171, 1175, 1190, 1200, 1207, 1220, 1243, 1256, 1268, 1278, 1280, 1306, 1310, 1315, 1326, 1333, 1345, 1346, 1354, 1375, 1391, 1400, 1403, 1409, 1419, 1421, 1431, 1485, 1495, 1511, 1514, 1516, 1550, 1600, 1701, 3006, 3038, 3042, 3046, 3054, 3060, 3068, 3084, 3088, 3096, 3100, 3110, 3129, 3135, 3197, 3275, 3309, 3807
Zero-point energy: 8.897 eV
Entropy at 298.15 K (vibrations below 60 cm^-1 counted as 60): 622.0 J/(mol K)
Rotational constants (GHz): 0.597, 0.103, 0.096

OC[C@]1(/C=C/c2ncco2)C[C@@H]2CCO[C@H](OC(F)(F)F)[C@H]2C1, C15H18F3NO4:

Harmonic vibrations (cm^-1): 7, 20, 25, 34, 69, 74, 80, 98, 123, 142, 166, 179, 224, 231, 238, 253, 297, 313, 317, 328, 349, 392, 413, 443, 458, 475, 504, 529, 532, 571, 592, 621, 626, 650, 681, 706, 732, 758, 777, 816, 846, 861, 876, 887, 906, 913, 928, 930, 946, 966, 977, 1007, 1025, 1029, 1070, 1076, 1095, 1103, 1110, 1125, 1132, 1140, 1150, 1166, 1169, 1174, 1198, 1210, 1217, 1221, 1235, 1256, 1268, 1272, 1280, 1290, 1296, 1304, 1321, 1324, 1328, 1342, 1357, 1362, 1382, 1390, 1402, 1412, 1416, 1446, 1449, 1485, 1490, 1500, 1509, 1521, 1550, 1600, 1706, 2972, 2992, 3000, 3002, 3038, 3048, 3050, 3051, 3065, 3090, 3104, 3119, 3126, 3141, 3199, 3274, 3308, 3859
Zero-point energy: 8.879 eV
Entropy at 298.15 K (vibrations below 60 cm^-1 counted as 60): 626.2 J/(mol K)
Rotational constants (GHz): 0.370, 0.121, 0.108

OC[C@]1(/C=C/c2ncco2)C[C@@H]2CCO[C@H](OC(F)(F)F)[C@@H]2C1, C15H18F3NO4:

Harmonic vibrations (cm^-1): 14, 28, 33, 37, 51, 78, 96, 106, 126, 136, 169, 173, 196, 228, 268, 285, 299, 317, 334, 347, 377, 405, 421, 446, 455, 485, 509, 527, 546, 576, 620, 631, 634, 656, 712, 739, 750, 764, 776, 783, 841, 851, 869, 872, 878, 911, 929, 939, 941, 954, 973, 996, 1002, 1011, 1050, 1058, 1066, 1089, 1105, 1108, 1114, 1124, 1133, 1163, 1165, 1173, 1198, 1202, 1211, 1214, 1240, 1259, 1272, 1284, 1287, 1295, 1299, 1313, 1323, 1339, 1349, 1356, 1362, 1380, 1382, 1397, 1405, 1406, 1415, 1424, 1439, 1492, 1495, 1506, 1515, 1525, 1550, 1585, 1710, 2996, 3030, 3038, 3048, 3054, 3059, 3066, 3091, 3104, 3107, 3109, 3111, 3116, 3134, 3202, 3275, 3306, 3810
Zero-point energy: 8.898 eV
Entropy at 298.15 K (vibrations below 60 cm^-1 counted as 60): 620.6 J/(mol K)
Rotational constants (GHz): 0.567, 0.117, 0.107